# Length of the C:O bond by substituent, calculated (isolated molecules)

| substituent | molecule | length of the C:O bond (Å) |
| --- | --- | --- |
| nitro | COC(=O)c1cc([N+](=O)[O-])on1 | 1.334 |
| methoxy | COC(=O)c1cc(OC)on1 | 1.337 |
| hydroxy | COC(=O)c1cc(O)on1 | 1.338 |
| amino | COC(=O)c1cc(N)on1 | 1.341 |
| chloro | COC(=O)c1cc(Cl)on1 | 1.342 |
| trifluoromethyl | COC(=O)c1cc(C(F)(F)F)on1 | 1.343 |
| acetamido | COC(=O)c1cc(NC(C)=O)on1 | 1.344 |
| dimethylamino | COC(=O)c1cc(N(C)C)on1 | 1.346 |
| methylsulfonyl | COC(=O)c1cc(S(C)(=O)=O)on1 | 1.347 |
| hydroxymethyl | COC(=O)c1cc(CO)on1 | 1.348 |
| methylthio | COC(=O)c1cc(SC)on1 | 1.348 |
| methoxycarbonyl | COC(=O)c1cc(C(=O)OC)on1 | 1.348 |
| benzyl | COC(=O)c1cc(Cc2ccccc2)on1 | 1.350 |
| methyl | COC(=O)c1cc(C)on1 | 1.351 |
| cyano | COC(=O)c1cc(C#N)on1 | 1.352 |
| isopropyl | COC(=O)c1cc(C(C)C)on1 | 1.352 |
| phenyl | COC(=O)c1cc(-c2ccccc2)on1 | 1.352 |
| vinyl | C=Cc1cc(C(=O)OC)no1 | 1.352 |
| acetyl | COC(=O)c1cc(C(C)=O)on1 | 1.352 |
| tert-butyl | COC(=O)c1cc(C(C)(C)C)on1 | 1.353 |